**Enthalpies of homolysis of CC(=O)C1CC(C(N)=O)CCC1=O, computed (isolated molecules, 298.15 K, from a machine-learned potential, ±2 kJ/mol)**

bond: radicals formed; enthalpy of homolysis (kJ/mol)
C-C: acetyl radical, C[C]=O + NC(=O)C1C[CH]C(=O)CC1; 322
C-C: methyl radical, [CH3] + NC(=O)C1CCC(=O)C([C]=O)C1; 360
C-C: CC(=O)C1C[CH]CCC1=O + N[C]=O; 364
C-H: CC(=O)[C]1CC(C(N)=O)CCC1=O + hydrogen atom, [H]; 366
C-H: CC(=O)C1CC(C(N)=O)C[CH]C1=O + hydrogen atom, [H]; 374
C-H: CC(=O)C1C[C](C(N)=O)CCC1=O + hydrogen atom, [H]; 382
C-H: [CH2]C(=O)C1CC(C(N)=O)CCC1=O + hydrogen atom, [H]; 400
C-H: CC(=O)C1[CH]C(C(N)=O)CCC1=O + hydrogen atom, [H]; 405
C-H: CC(=O)C1CC(C(N)=O)[CH]CC1=O + hydrogen atom, [H]; 414
C-N: CC(=O)C1CC([C]=O)CCC1=O + amino radical, [NH2]; 417
N-H: CC(=O)C1CC(C([NH])=O)CCC1=O + hydrogen atom, [H]; 468